Effects of one substituent (calculated, isolated molecules, 298.15 K, ±0.6 kcal/mol):

Bond dissociation enthalpy

substituent: molecule, product, bond dissociation enthalpy (kcal/mol)
tert-butyl: COC(=O)c1cnc(C(C)(C)C)cn1, COC(=O)c1[c]nc(C(C)(C)C)cn1 + [H], 108.3
dimethylamino: COC(=O)c1cnc(N(C)C)cn1, COC(=O)c1[c]nc(N(C)C)cn1 + [H], 108.3
cyclopropyl: COC(=O)c1cnc(C2CC2)cn1, COC(=O)c1[c]nc(C2CC2)cn1 + [H], 108.7
acetyl: COC(=O)c1cnc(C(C)=O)cn1, COC(=O)c1[c]nc(C(C)=O)cn1 + [H], 109.5
acetoxy: COC(=O)c1cnc(OC(C)=O)cn1, COC(=O)c1[c]nc(OC(C)=O)cn1 + [H], 110.0
bromo: COC(=O)c1cnc(Br)cn1, COC(=O)c1[c]nc(Br)cn1 + [H], 110.1
cyano: COC(=O)c1cnc(C#N)cn1, COC(=O)c1[c]nc(C#N)cn1 + [H], 110.1
fluoro: COC(=O)c1cnc(F)cn1, COC(=O)c1[c]nc(F)cn1 + [H], 110.5

Proton affinity

substituent: molecule, product, proton affinity (kcal/mol)
trifluoromethyl: FC(F)(F)c1ccc(C2CC2)nc1, FC(F)(F)c1ccc(C2CC2)[nH+]c1, 221.0
carboxy: O=C(O)c1ccc(C2CC2)nc1, O=C(O)c1ccc(C2CC2)[nH+]c1, 222.9
mercapto: Sc1ccc(C2CC2)nc1, Sc1ccc(C2CC2)[nH+]c1, 226.0
vinyl: C=Cc1ccc(C2CC2)nc1, C=Cc1ccc(C2CC2)[nH+]c1, 228.9
methyl: Cc1ccc(C2CC2)nc1, Cc1ccc(C2CC2)[nH+]c1, 230.4
hydroxymethyl: OCc1ccc(C2CC2)nc1, OCc1ccc(C2CC2)[nH+]c1, 230.4
acetamido: CC(=O)Nc1ccc(C2CC2)nc1, CC(=O)Nc1ccc(C2CC2)[nH+]c1, 231.7
cyclopropyl: c1cc(C2CC2)ncc1C1CC1, c1cc(C2CC2)[nH+]cc1C1CC1, 232.6